Bond dissociation enthalpies, calculated (isolated molecules, 298.15 K, some bonds left out, from a machine-learned potential, ±0.5 kcal/mol):

COc1c[nH]c2cc(C(C)=O)ccc12

bond: radicals formed; bond dissociation enthalpy (kcal/mol)
- C-H: COc1[c][nH]c2cc(C(C)=O)ccc12 + [H] (hydrogen atom); 115.0
- C-H: COc1c[nH]c2cc(C(C)=O)c[c]c12 + [H] (hydrogen atom); 114.1
- C-H: COc1c[nH]c2[c]c(C(C)=O)ccc12 + [H] (hydrogen atom); 113.2
- C-H: COc1c[nH]c2cc(C(C)=O)[c]cc12 + [H] (hydrogen atom); 112.3
- C-O: C[O] (methoxy radical) + CC(=O)c1ccc2[c]c[nH]c2c1; 104.7
- C-C: COc1c[nH]c2c[c]ccc12 + C[C]=O (acetyl radical); 99.3
- C-H: [CH2]Oc1c[nH]c2cc(C(C)=O)ccc12 + [H] (hydrogen atom); 97.8
- C-H: [CH2]C(=O)c1ccc2c(OC)c[nH]c2c1 + [H] (hydrogen atom); 96.7
- N-H: COC1=C[N]c2cc(C(C)=O)ccc21 + [H] (hydrogen atom); 84.9
- C-C: COc1c[nH]c2cc([C]=O)ccc12 + [CH3] (methyl radical); 84.5
- C-O: [CH3] (methyl radical) + CC(=O)c1ccc2c([O])c[nH]c2c1; 54.7

CN(C)COC(=O)C(O)O

- O-H: CN(C)COC(=O)C([O])O + [H] (hydrogen atom); 105.1
- C-O: CN(C)C[O] + O=[C]C(O)O; 101.0
- C-H: [CH2]N(C)COC(=O)C(O)O + [H] (hydrogen atom); 96.2
- C-H: CN(C)[CH]OC(=O)C(O)O + [H] (hydrogen atom); 96.0
- C-C: CN(C)CO[C]=O + O[CH]O; 88.3
- C-O: CN(C)COC(=O)[CH]O + [OH] (hydroxyl radical); 84.6
- C-N: C[N]C + [CH2]OC(=O)C(O)O; 84.1
- C-H: CN(C)COC(=O)[C](O)O + [H] (hydrogen atom); 82.4
- C-N: [CH3] (methyl radical) + C[N]COC(=O)C(O)O; 82.2

C#CCC(C)OC(C)=O

- C-H: [C]#CCC(C)OC(C)=O + [H] (hydrogen atom); 133.4
- C-C: [C]#C + [CH2]C(C)OC(C)=O; 126.0
- C-H: C#CCC([CH2])OC(C)=O + [H] (hydrogen atom); 103.4
- C-O: C#CCC(C)[O] + C[C]=O (acetyl radical); 100.7
- C-H: C#CC[C](C)OC(C)=O + [H] (hydrogen atom); 100.0
- C-H: C#CCC(C)OC([CH2])=O + [H] (hydrogen atom); 98.5
- C-C: C#CCC(C)O[C]=O + [CH3] (methyl radical); 94.1
- C-C: C#CC[CH]OC(C)=O + [CH3] (methyl radical); 91.4
- C-O: C#CC[CH]C + CC([O])=O; 90.8
- C-H: C#C[CH]C(C)OC(C)=O + [H] (hydrogen atom); 90.3
- C-C: C#C[CH2] + C[CH]OC(C)=O; 78.1